Bond strengths, calculated (isolated molecules, 298.15 K, machine-learned potential, ±0.5 kcal/mol)

CC(=O)CC(C#N)[N+](=O)[O-]:

bond: radicals formed | bond dissociation enthalpy (kcal/mol)
C-C: methyl radical, [CH3] + N#CC(C[C]=O)[N+](=O)[O-] | 88.3
C-C: acetyl radical, C[C]=O + [CH2]C(C#N)[N+](=O)[O-] | 85.9
C-C: [CH2]C(C)=O + N#C[CH][N+](=O)[O-] | 79.8
C-C: CC(=O)C[CH][N+](=O)[O-] + [C]#N | 109.8
C-H: [CH2]C(=O)CC(C#N)[N+](=O)[O-] + hydrogen atom, [H] | 96.8
C-H: CC(=O)[CH]C(C#N)[N+](=O)[O-] + hydrogen atom, [H] | 96.3
C-H: CC(=O)C[C](C#N)[N+](=O)[O-] + hydrogen atom, [H] | 91.7
C-N: CC(=O)C[CH]C#N + O=[N+][O-] | 46.2

CC(=O)CCC(C#N)CO:

C-C: methyl radical, [CH3] + N#CC(CO)CC[C]=O | 87.4
C-C: acetyl radical, C[C]=O + [CH2]CC(C#N)CO | 86.8
C-C: [CH2]C(C)=O + [CH2]C(C#N)CO | 88.3
C-C: [CH2]CC(C)=O + N#C[CH]CO | 86.7
C-C: CC(=O)CC[CH]CO + [C]#N | 120.6
C-C: CC(=O)CC[CH]C#N + [CH2]O | 81.6
C-O: [CH2]C(C#N)CCC(C)=O + hydroxyl radical, [OH] | 97.5
C-H: [CH2]C(=O)CCC(C#N)CO + hydrogen atom, [H] | 96.5
C-H: CC(=O)[CH]CC(C#N)CO + hydrogen atom, [H] | 91.6
C-H: CC(=O)C[CH]C(C#N)CO + hydrogen atom, [H] | 99.9
C-H: CC(=O)CC[C](C#N)CO + hydrogen atom, [H] | 90.5
C-H: CC(=O)CCC(C#N)[CH]O + hydrogen atom, [H] | 97.5
O-H: CC(=O)CCC(C#N)C[O] + hydrogen atom, [H] | 108.1

CC(=O)CCC(C#N)N(C)C:

C-C: methyl radical, [CH3] + CN(C)C(C#N)CC[C]=O | 85.6
C-C: acetyl radical, C[C]=O + [CH2]CC(C#N)N(C)C | 85.0
C-C: [CH2]C(C)=O + [CH2]C(C#N)N(C)C | 86.6
C-C: [CH2]CC(C)=O + CN(C)[CH]C#N | 73.9
C-C: CC(=O)CC[CH]N(C)C + [C]#N | 113.4
C-N: CC(=O)CC[CH]C#N + C[N]C | 72.4
C-N: C[N]C(C#N)CCC(C)=O + methyl radical, [CH3] | 81.5
C-H: [CH2]C(=O)CCC(C#N)N(C)C + hydrogen atom, [H] | 96.6
C-H: CC(=O)[CH]CC(C#N)N(C)C + hydrogen atom, [H] | 93.0
C-H: CC(=O)C[CH]C(C#N)N(C)C + hydrogen atom, [H] | 100.0
C-H: CC(=O)CC[C](C#N)N(C)C + hydrogen atom, [H] | 83.8
C-H: [CH2]N(C)C(C#N)CCC(C)=O + hydrogen atom, [H] | 94.6

CC(=O)CCC(C)C#N:

C-C: methyl radical, [CH3] + CC(C#N)CC[C]=O | 85.9
C-C: acetyl radical, C[C]=O + [CH2]CC(C)C#N | 85.2
C-C: [CH2]C(C)=O + [CH2]C(C)C#N | 87.2
C-C: [CH2]CC(C)=O + C[CH]C#N | 82.9
C-C: CC(=O)CC[CH]C#N + methyl radical, [CH3] | 83.1
C-C: C[CH]CCC(C)=O + [C]#N | 121.3
C-H: [CH2]C(=O)CCC(C)C#N + hydrogen atom, [H] | 97.5
C-H: CC(=O)[CH]CC(C)C#N + hydrogen atom, [H] | 93.1
C-H: CC(=O)C[CH]C(C)C#N + hydrogen atom, [H] | 100.9
C-H: C[C](C#N)CCC(C)=O + hydrogen atom, [H] | 90.9
C-H: [CH2]C(C#N)CCC(C)=O + hydrogen atom, [H] | 103.1